## Bonds broken and formed, computed (gas phase, 298.15 K, bond dissociation enthalpies in kJ/mol, ±2 kJ/mol)

CC(C)c1cc(N)ccn1 + hydrogen chloride (Cl) → NCl + 2-isopropylpyridine (CC(C)c1ccccn1); broken N-C in CC(C)c1cc(N)ccn1 443, Cl-H in hydrogen chloride (Cl) 431; formed N-Cl in NCl 256, C-H in 2-isopropylpyridine (CC(C)c1ccccn1) 467; ΔH 874 - 723 = 151 kJ/mol

CC(C)c1ccnc(Br)c1 + bromine (BrBr) → Brc1ccnc(Br)c1 + CC(C)Br; broken C-C in CC(C)c1ccnc(Br)c1 425, Br-Br in bromine (BrBr) 192; formed C-Br in Brc1ccnc(Br)c1 338, C-Br in CC(C)Br 298; ΔH 617 - 636 = -19 kJ/mol

CC(C)c1ccnc(C=O)c1 + hydrogen peroxide (OO) → 2-propanol (CC(C)O) + O=Cc1cc(O)ccn1; broken C-C in CC(C)c1ccnc(C=O)c1 425, O-O in hydrogen peroxide (OO) 210; formed C-O in 2-propanol (CC(C)O) 399, C-O in O=Cc1cc(O)ccn1 474; ΔH 635 - 873 = -238 kJ/mol